**Reaction enthalpies from bond strengths, calculated (gas phase, 298.15 K, bond dissociation enthalpies in kJ/mol, ±1.8 kJ/mol)**

CC(=O)C=NO + F → CF + O=CC=NO
Broken: C-C in CC(=O)C=NO 367, F-H in F 570
Formed: C-F in CF 461, C-H in O=CC=NO 387
ΔH = 937 - 848 = 89 kJ/mol

CC=NO + CCl → CC=NOC + Cl
Broken: O-H in CC=NO 354, C-Cl in CCl 350
Formed: O-C in CC=NOC 266, H-Cl in Cl 431
ΔH = 704 - 697 = 7 kJ/mol